Computed geometry (isolated molecules, Å, at the energy minimum)

COc1ccc(/C(=C\Cl)C2CC2)cc1, C12H13ClO

Rotational constants (GHz): 0.970, 0.348, 0.272

27
C12H13ClO
H -0.9621 2.1094 3.1651
C 0.9024 -2.3200 -0.7911
H -0.9120 0.5068 -1.1522
C -0.1599 2.4564 0.6302
Cl -1.0748 -0.2085 3.5956
H 0.7958 2.5732 0.1355
H -1.4530 3.7282 1.9322
C 0.9321 -1.0158 1.2335
O 1.3378 -3.4544 -1.3992
C 1.3276 -2.1349 0.5260
C 0.0912 -1.3642 -1.3937
H -0.2880 4.6465 0.8846
C 0.1080 -0.0448 0.6497
C -0.8324 3.7299 1.0501
H 1.2348 -2.8842 -3.3928
H 1.9684 -2.8813 0.9729
C 0.8987 -3.6787 -2.7243
H -2.2740 2.4526 -0.0337
H -0.2494 -1.4798 -2.4109
H 1.2735 -0.8836 2.2498
H -1.1616 3.3991 -1.1312
H 1.3418 -4.6201 -3.0311
C -0.7394 1.1937 2.6434
C -1.3418 2.9857 -0.1503
C -0.2870 1.1776 1.3842
C -0.2879 -0.2336 -0.6718
H -0.1888 -3.7554 -2.7705

COc1ccc(/C(=C/NC(C)=O)C2CC2)cc1, C14H17NO2

Rotational constants (GHz): 0.871, 0.213, 0.178

34
C14H17NO2
C 1.3967 -0.9586 0.3222
H 1.4387 -1.2735 -0.7119
H -2.4938 0.8258 -2.0086
H 3.9298 -3.1606 2.7034
C -1.2246 2.7336 -1.0362
H 4.9126 -1.7561 2.2218
C -1.1191 -0.4646 -1.1671
H -2.2656 1.6613 0.5866
C -3.6217 -0.3729 -3.9574
C -2.5503 -0.9416 -3.0619
H -0.8105 3.6290 0.9548
O 3.2979 -1.3322 3.4545
C 1.3699 -0.1107 2.9556
H 3.1614 -2.0553 0.8258
C 0.3919 0.3169 2.0763
H 1.3760 0.2133 3.9864
O -2.1115 -2.0654 -3.2051
C 2.3751 -0.9756 2.5207
C 0.3750 -0.1076 0.7402
C -0.4709 2.8833 0.2525
H -3.2884 -0.4548 -4.9889
C 4.3306 -2.1999 3.0312
H -2.0751 3.3784 -1.2040
C -1.3292 1.6715 0.0397
H 0.5977 2.7312 0.2247
H -3.8593 0.6653 -3.7353
C -0.6922 0.3378 -0.1764
H -4.5197 -0.9772 -3.8490
H -0.7372 -1.4609 -1.3289
H -0.3787 0.9875 2.4316
N -2.1115 -0.1012 -2.0711
C 2.3877 -1.4008 1.1958
H 4.9695 -2.3495 3.8950
H -0.6512 2.4842 -1.9171

COc1ccc(/C(=C\NC(C)=O)C2CC2)cc1, C14H17NO2

Rotational constants (GHz): 0.607, 0.269, 0.197

34
C14H17NO2
H 2.2321 1.0203 -2.0340
H 3.9755 0.1861 -1.1508
C 3.3564 -0.8969 0.6798
C 0.0831 0.2088 0.5664
C 3.9374 0.2646 -0.0757
H -0.9592 1.9544 -0.1345
H -1.2427 1.8334 -4.8975
H -2.8424 -1.5670 4.3106
H 2.5952 0.9898 1.5022
C 1.3318 0.7715 -1.4951
H -3.4448 -2.5315 2.9395
H -1.8776 0.6374 -3.7492
C -1.0253 1.0637 0.4770
N 0.2014 0.7524 -2.3110
H 3.7956 -1.1673 1.6281
C -2.1900 0.8115 1.1811
H -1.2215 -2.0290 2.7696
C 0.2669 1.0151 -3.6540
H 4.7672 0.7923 0.3679
O 1.3017 1.3302 -4.2092
H 2.9771 -1.7194 0.0910
C 1.3314 0.4854 -0.1834
H -3.0387 1.4776 1.1179
H -0.9317 0.1240 -5.1599
C -2.2781 -0.3092 2.0083
C -1.0400 0.8903 -4.3956
O -3.4605 -0.4758 2.6567
C -1.1841 -1.1612 2.1296
H -0.6756 0.4622 -1.9152
H -4.5751 -1.5684 3.9156
C -3.5735 -1.6048 3.5013
H 0.8262 -1.5587 1.5205
C 2.6004 0.4103 0.5871
C -0.0183 -0.8922 1.4149

COc1ccc(/C(=C/O)C2CC2)cc1, C12H14O2

Rotational constants (GHz): 1.643, 0.339, 0.297

28
C12H14O2
H -2.8163 2.1984 -0.1215
H 0.0087 3.9286 2.8021
H -0.6258 5.3858 2.0075
H 0.7075 4.4804 1.2599
C -0.2812 -1.7162 -0.2881
C 0.4823 0.4201 0.7415
C -0.5007 -0.3015 0.0684
C 0.2921 1.7487 1.1207
H 3.0550 -1.4163 -1.2212
H -2.3318 -2.2914 -0.1646
H -0.2800 -4.0751 -0.8669
C 2.0087 -1.5030 -1.4704
H -2.4601 -0.1397 -0.8113
H 1.4207 -0.0594 0.9852
C 1.4809 -2.8618 -1.8234
O -1.2050 -3.8957 -0.6655
H 1.6037 -2.6303 0.3688
O -1.2009 3.6740 1.1360
H 1.5863 -0.6556 -1.9890
C -1.8990 1.6846 0.1280
H 2.1709 -3.6927 -1.8093
C -0.2126 4.3967 1.8413
C -1.6920 0.3702 -0.2458
C -0.9072 2.3834 0.8189
C -1.3094 -2.5769 -0.3616
C 1.1101 -2.2120 -0.5014
H 0.7138 -2.9088 -2.5828
H 1.0812 2.2654 1.6447

COc1ccc(/C(=C/[Si](C)(C)C)C2CC2)cc1, C15H22OSi

Rotational constants (GHz): 0.884, 0.190, 0.171

39
C15H22OSi
C 0.1494 -3.2932 -1.1709
C -2.2102 1.2981 -0.9178
C 0.9993 3.3153 1.7840
H 2.6026 1.9476 4.2541
H -2.2280 2.9587 0.5690
H 0.9301 -3.4431 -5.0763
H 3.2674 1.2233 2.7900
C -0.5763 1.6293 3.7872
H -1.5157 1.9457 3.3355
O 0.1613 -4.2222 -3.3134
H 0.2218 -4.3030 -0.7937
C 0.0971 -4.0486 -4.7149
C 2.4106 1.2186 3.4654
H 1.2174 -0.6314 1.4771
H -2.6003 0.2927 -0.9749
Si 0.8286 1.6181 2.5507
C -0.8374 1.4632 -0.3312
H -0.7262 0.6402 4.2219
H -0.8445 -3.5830 -5.0119
C -0.0529 0.2657 0.1158
C -2.0505 1.9002 0.4482
C -0.0232 -1.8078 -3.0594
H -0.2436 2.2658 -0.7510
H 1.2870 4.0384 2.5497
C 0.6333 0.2661 1.2771
H -0.0683 -1.6265 -4.1221
H -0.1965 0.2673 -2.5882
H -2.4960 1.9461 -1.7324
H 1.7721 3.3212 1.0140
H -2.3336 1.2878 1.2907
H 0.0684 3.6563 1.3335
H 0.1602 -5.0433 -5.1430
H 0.1119 -2.3803 0.7533
H 2.3591 0.2324 3.9298
C -0.0929 -0.7286 -2.1803
C 0.0981 -3.0975 -2.5527
H -0.3489 2.3203 4.6015
C 0.0913 -2.2103 -0.3144
C -0.0222 -0.8998 -0.7997

COc1ccc(/C(=C\[Si](C)(C)C)C2CC2)cc1, C15H22OSi

Rotational constants (GHz): 0.525, 0.291, 0.212

39
C15H22OSi
C 0.7131 1.8257 -2.2258
H 1.7033 1.2735 -4.1536
C -0.0329 1.1871 3.0805
C 1.8752 1.3902 -3.0945
C -1.5451 0.0512 -0.0545
H 1.4791 -1.6872 2.6142
C 1.1631 1.5404 0.2224
C 0.5181 1.1725 -0.9013
H -3.2948 -0.9624 0.6524
C -2.2677 -2.0910 -0.8734
H -4.8549 -2.3813 -0.1994
H 0.1977 0.7988 4.0745
H 1.6387 3.5990 -3.1662
C 1.8410 2.7707 -2.5050
H 2.5682 0.6883 -2.6542
C -0.3020 -1.0368 -1.7855
H -0.0828 2.2746 3.1507
C -1.1868 -2.0987 -1.7594
C -0.4515 0.0489 -0.9121
H -1.6973 0.9005 0.5979
C 1.2441 -1.2093 1.6606
H 1.9888 -1.5332 0.9319
H 3.1322 0.6567 3.5197
Si 1.2826 0.6483 1.8613
H -1.0629 -2.9485 -2.4153
H -1.0206 0.8206 2.8019
H 0.5310 -1.0546 -2.4750
C -4.1649 -3.2067 -0.0163
H 3.7559 0.8574 1.8823
C -2.4553 -1.0058 -0.0243
H 0.2722 -1.5731 1.3285
H 2.5361 2.9847 -1.7083
H -4.6747 -4.1487 -0.1868
H 1.7982 2.4208 0.1353
H 3.0080 2.2198 2.7136
C 2.9485 1.1409 2.5593
O -3.0809 -3.1791 -0.9238
H -0.2055 2.0094 -2.7685
H -3.8145 -3.1634 1.0163